Computed deprotonation enthalpies (gas phase, 298.15 K, machine-learned potential, ±0.5 kcal/mol)

CSCN(C)C=CN

{"ion_formed": "CSCN(C)C=C[NH-]", "atom": "N", "deprotonation_enthalpy_kcal_per_mol": 369.1}

C#CC=CN=[N+]=[N-]

{"ion_formed": "[C-]#CC=CN=[N+]=[N-]", "atom": "C", "deprotonation_enthalpy_kcal_per_mol": 368.0}

C#CCC=CN=[N+]=[N-]

{"ion_formed": "[C-]#CCC=CN=[N+]=[N-]", "atom": "C", "deprotonation_enthalpy_kcal_per_mol": 373.0}